Calculated geometry (gas phase, Å, at the energy minimum)

46
C18H23N3O2
H -2.81 0.93 3.37
N 0.69 0.63 1.45
H 3.88 1.05 -6.55
C -0.46 1.24 0.82
C -1.85 1.28 2.97
H -0.66 -2.45 5.35
C 0.42 -0.62 2.11
C 1.23 0.74 -3.73
H 1.11 1.28 2.10
H -0.54 -3.32 2.93
H 1.68 -0.01 -7.02
O -0.78 0.72 3.74
H 0.61 2.20 -1.36
C 1.93 0.37 -6.04
H -0.27 2.32 0.80
C -0.45 -0.58 3.34
H -1.78 2.35 3.14
H -2.30 -3.35 3.10
C 3.42 1.45 -4.48
C -0.96 0.01 -3.08
H -1.58 -2.48 1.75
H -1.74 -0.12 -2.36
H 2.72 1.72 -2.49
N -0.23 -0.34 -5.36
H -2.04 -0.10 1.33
H 0.36 -1.47 1.45
H -1.52 -0.92 5.61
H 1.32 -1.87 3.70
C 0.22 0.60 -2.73
C -1.52 -1.84 5.04
C 1.02 -0.86 3.48
H -2.43 -2.39 5.26
C 0.95 0.25 -5.03
O -0.62 0.78 -0.51
H 1.39 0.68 -0.94
C -1.46 -2.73 2.81
C 3.14 0.96 -5.77
H -2.57 1.53 0.98
H -2.07 -0.92 -4.69
H 4.38 1.91 -4.28
C 2.49 1.35 -3.48
H 1.63 -0.08 3.91
C -1.13 -0.45 -4.41
N -1.48 -1.53 3.62
C -1.80 0.95 1.49
C 0.47 1.11 -1.34
SMILES: CN(C)[C@@]12C[C@@H]1N[C@@H](OCc1ccnc3ccccc13)CCO2

46
C18H23N3O2
C 0.77 -0.85 -2.98
C 0.51 -4.55 -2.45
C -1.38 -0.39 1.18
H -1.13 4.12 4.38
C -0.59 2.37 2.58
H -1.22 1.83 -0.14
H -1.32 2.59 5.26
H -0.31 4.47 1.96
C 0.46 -2.69 -4.55
C -1.46 0.14 2.60
H 0.53 0.11 -6.22
C 0.56 -0.56 -5.36
O -1.72 1.54 2.67
H 0.52 -5.27 -1.65
C 0.13 2.40 1.25
C -0.59 3.27 4.80
H 0.19 -4.37 -5.84
C 0.64 -3.21 -2.17
C 0.34 -4.98 -3.79
H 0.74 -2.88 -1.15
C -0.77 3.54 1.67
C -0.21 0.16 0.38
H 1.51 1.05 3.44
C 0.96 -0.30 -1.60
O -0.21 -0.53 -0.84
H 1.74 1.95 4.94
C 0.62 -2.25 -3.21
H -2.30 -0.16 0.64
H 1.20 2.58 1.31
N 0.42 -1.84 -5.61
N 0.18 2.63 3.75
H 1.16 0.77 -1.66
C 0.74 -0.02 -4.07
N -0.28 1.59 0.15
H -2.29 -0.34 3.12
H 0.41 0.79 4.81
H 0.23 -6.04 -3.99
H -1.71 3.61 1.15
C 0.99 1.54 4.26
H -0.55 -0.11 3.14
H 0.73 -0.03 0.92
H 0.84 1.05 -3.94
H 1.82 -0.78 -1.11
C 0.31 -4.07 -4.81
H -1.29 -1.48 1.22
H 0.09 3.62 5.57
SMILES: CN(C)[C@@]12C[C@@H]1N[C@H](OCc1ccnc3ccccc13)CCO2

46
C18H23N3O2
C 0.22 -2.17 1.89
C 0.95 -1.74 0.60
H 1.41 1.96 1.28
N -2.42 -1.37 1.49
H 1.41 2.66 -4.57
N -0.86 -1.35 -1.18
C 2.16 2.35 0.60
C -1.27 -2.55 -0.51
H 1.33 -2.61 0.07
H -0.81 2.22 0.21
C 4.12 3.31 -1.15
C 1.88 2.39 -0.79
C -2.57 -3.27 -0.19
C -3.22 -1.82 2.62
H -0.51 -3.32 -0.55
H -4.20 -0.98 0.37
C -0.48 1.45 -0.49
H -0.13 -1.28 2.40
H 1.82 -1.19 0.95
H 1.03 -0.50 -1.15
C 0.27 -0.79 -0.42
H -0.59 -1.52 -2.13
H -2.61 -2.42 3.29
H -0.44 1.76 -3.18
H -4.09 -2.41 2.30
H -1.32 1.18 -1.13
C -1.79 -2.51 0.87
H -3.44 0.40 1.17
N 2.70 2.97 -3.02
C 2.88 2.88 -1.67
H -2.53 -4.34 -0.28
H 4.86 3.68 -1.85
H 5.32 3.58 0.59
H 3.58 2.74 2.14
O -0.11 0.35 0.32
H 0.94 -2.69 2.52
H -3.52 -2.82 -0.42
C 4.37 3.26 0.20
C 1.54 2.58 -3.50
C 0.64 1.97 -1.35
C 0.49 2.07 -2.71
O -0.88 -3.10 1.75
H -2.70 -0.29 -0.28
H -3.57 -0.94 3.16
C -3.23 -0.52 0.63
C 3.38 2.77 1.08
SMILES: CN(C)[C@@]12C[C@H]1N[C@@H](OCc1ccnc3ccccc13)CCO2

47
C14H27BN2O3
N 0.66 -0.85 1.71
H -1.45 -1.96 3.16
C -1.21 -0.60 0.11
H 1.56 1.17 -0.45
H 1.24 -1.42 0.25
H -1.38 1.73 -0.97
C -1.15 0.67 3.67
C 2.21 -1.94 -3.24
O 1.55 -1.60 -0.68
H 0.85 2.77 -0.31
H -0.62 2.14 1.43
C 0.13 1.39 1.17
H -0.40 2.67 -2.96
H -2.06 1.21 -3.84
H -2.01 0.65 4.35
H -2.24 -0.23 0.13
H 3.33 -1.43 -1.80
H -2.95 -1.08 3.44
H 2.29 -1.95 -4.33
H 2.14 2.02 1.71
B 0.72 -1.04 -1.61
H 1.90 -0.29 3.36
C -0.21 1.62 -2.74
H 1.08 1.87 3.09
H -0.32 0.16 4.18
H -2.59 -1.68 1.83
H 2.68 -0.25 1.79
C -1.62 -0.38 -2.42
H 0.82 1.40 -3.04
C -0.51 -0.01 1.36
C -1.19 0.67 -3.47
O 3.37 -1.35 -2.75
H 0.39 -1.62 2.30
C -2.15 -1.24 2.71
H -1.65 -1.39 -2.83
H -0.70 0.20 -4.32
H -1.26 -1.68 0.23
C -0.42 1.29 -1.27
H -2.62 -0.15 -2.05
C 1.75 -0.04 2.31
H -0.89 1.72 3.53
C 1.33 1.43 2.13
O 1.05 -1.19 -2.93
N -1.55 0.05 2.42
C 0.62 1.70 -0.26
H 2.09 -2.95 -2.86
C -0.62 -0.23 -1.25
SMILES: CN(C)[C@@]12C[C@@]3(B(O)OCO)CCC[C@@H]3C[C@@H]1CCN2

47
C14H27BN2O3
C -0.22 1.57 -0.96
H -0.01 4.43 0.85
H -0.98 -0.95 -1.67
C -1.54 -0.59 -0.81
H -0.70 -2.89 -1.51
C 0.68 -2.69 1.50
H -4.01 -1.86 1.07
O 2.26 -0.75 -0.61
C -0.16 0.17 1.17
C 0.66 1.12 0.28
C -0.38 -3.23 -0.53
H 0.58 3.54 -1.36
H 1.41 -3.45 1.24
C -0.22 3.39 0.62
H 1.48 -1.33 -0.37
N 0.15 -2.12 0.26
C -1.60 0.93 -0.93
H 0.41 -3.96 -0.67
H 4.36 -0.66 -0.51
B 2.02 0.56 -0.33
H -1.22 -3.71 -0.02
O 4.89 0.14 -0.61
H 0.87 2.25 2.15
H 0.26 1.27 -1.90
H -0.11 -3.15 2.10
C -0.84 -1.04 0.51
H 3.79 0.55 -2.30
C -3.22 -1.16 0.77
H -1.84 -1.27 2.30
H 1.19 -1.94 2.09
H -2.19 1.35 -0.11
H 4.73 1.89 -1.57
H -3.53 -0.15 1.07
C 4.12 1.02 -1.36
H 1.85 2.87 0.83
C -0.29 3.10 -0.87
H -1.19 3.49 -1.36
H -0.96 0.76 1.63
N -1.94 -1.56 1.34
H -2.13 1.19 -1.85
C 0.88 2.44 1.08
C -2.94 -1.19 -0.72
H -1.17 3.13 1.10
H 0.46 -0.16 2.01
H -2.94 -2.23 -1.07
H -3.67 -0.63 -1.31
O 2.97 1.48 -0.67
SMILES: CN(C)[C@@]12C[C@]3(B(O)OCO)CCC[C@@H]3C[C@@H]1CCN2

47
C14H23BN6O2S
H 0.85 -2.93 -0.45
H 0.03 2.21 0.60
H -1.30 0.35 5.11
H -2.17 0.16 0.94
B -1.58 -0.53 3.41
C -0.72 0.44 2.47
H -2.22 -1.02 -2.62
H -1.57 0.50 -3.64
H 2.09 -1.25 -1.09
H 1.26 -3.60 -2.03
H 1.28 1.72 -2.43
H -0.77 0.27 -5.19
C -0.61 0.52 -4.14
C -0.65 -0.38 -1.24
H 2.22 -1.19 -4.06
H -0.21 1.55 -4.10
N 1.12 1.63 6.07
N 0.18 1.39 5.18
C -0.33 -0.67 0.24
H -2.66 -2.13 3.35
C 1.53 -0.43 -4.39
H -1.17 1.70 -1.97
C 0.85 1.31 4.02
S -0.95 -2.94 -2.05
C 2.21 1.53 4.30
C -0.57 1.19 -1.23
C -1.11 0.41 1.00
N 1.51 -1.50 -1.87
C 0.61 -0.40 -2.15
H 0.73 -0.55 0.47
O -1.80 -0.38 4.73
N 2.35 1.72 5.61
N 0.31 1.15 2.75
H -1.69 2.37 0.24
C -1.74 -1.32 -1.70
N 0.31 -0.47 -3.60
C 0.92 1.04 -1.67
H 1.59 1.07 -0.81
O -2.16 -1.58 2.75
H -2.51 -1.46 -0.93
H -0.64 -1.68 0.54
H 0.91 1.77 7.04
H 1.26 -0.61 -5.43
C 0.79 -2.75 -1.52
C -0.84 1.69 0.20
H 3.04 1.56 3.63
H 2.03 0.55 -4.34
SMILES: CN(C)[C@@]12C[C@@H]3C[C@H](/C(=N/c4cn[nH]n4)B(O)O)C[C@@]31CSCN2